Deprotonation enthalpies of C1CCCC2CCNCCCC2CC1 (calculated, isolated molecules, 298.15 K, ±0.03 eV)

ion formed	atom	deprotonation enthalpy (eV)
C1CCCC2CC[N-]CCCC2CC1	N	16.778